Computed vibrations of C#C[C@@H]1Cc2ccccc2C[C@H]1[C@H](C)n1nnnc1CO, C16H18N4O (isolated molecules, harmonic)

Frequencies (harmonic, cm-1): 15, 34, 43, 68, 72, 78, 115, 153, 161, 169, 206, 215, 241, 258, 262, 277, 309, 341, 350, 383, 419, 437, 454, 482, 501, 527, 553, 571, 616, 648, 651, 655, 676, 719, 734, 750, 758, 767, 806, 816, 876, 881, 911, 954, 966, 972, 999, 1000, 1014, 1023, 1041, 1058, 1063, 1084, 1109, 1116, 1122, 1136, 1162, 1175, 1182, 1200, 1213, 1217, 1225, 1250, 1264, 1279, 1305, 1314, 1318, 1336, 1341, 1366, 1377, 1378, 1386, 1410, 1413, 1417, 1433, 1483, 1486, 1490, 1495, 1499, 1506, 1512, 1533, 1561, 1630, 1655, 2168, 3018, 3027, 3033, 3044, 3061, 3069, 3081, 3085, 3087, 3124, 3136, 3157, 3167, 3170, 3191, 3206, 3458, 3830
Zero-point energy: 8.712 eV
Entropy at 298.15 K (vibrations below 60 cm^-1 counted as 60): 587.1 J/(mol K)
Rotational constants (GHz): 0.456, 0.224, 0.188